## Enthalpies of isomers, computed (isolated molecules, 298.15 K)

### C7H10BNO2 (±0.9 kJ/mol)

isomer: enthalpy above the lowest of these (kJ/mol)
N#C[C@@]1(B(O)O)CC[C@@H]2C[C@@H]21: 0
N#C[C@@]1(B(O)O)CC[C@H]2C[C@H]21: 2

### C7H11BO4 (±0.9 kJ/mol)

C=C/C=C(/B(O)O)C(=O)CCO: 16
C=C/C=C(\B(O)O)C(=O)CCO: 0

### C16H21NOS (±3 kJ/mol)

O=C([C@@H]1CCCc2ccccc2C1)[C@H]1CCSCN1: 0
O[C@@H]1CC[C@@H](/C=N/c2cccc3c2CCSCC3)C1: 44

### C18H17N3O2 (±1.4 kJ/mol)

OCC[C@@H](c1cccc(/C=N\O)c1)c1cnc2ccccc2n1: 9
OCC[C@@H](c1cccc(/C=N/O)c1)c1cnc2ccccc2n1: 0

### C10H16O2 (±2 kJ/mol)

CC(C)[C@@H]1C[C@H]1/C=C/CC(=O)O: 0
C=C[C@@H](CC)OC/C=C/C(C)=O: 91

### C8H14O (±0.8 kJ/mol)

COC[C@H]1[C@@H]2CCC[C@@H]21: 0
COC[C@@H]1[C@@H]2CCC[C@@H]21: 17

### C11H11NOS (±1 kJ/mol)

C=C[C@@H](c1ccc(C#N)cc1)[S@](C)=O: 1
C=C[C@@H](c1ccc(C#N)cc1)[S@@](C)=O: 0

### C8H11F2NO (±0.9 kJ/mol)

NC(=O)[C@@H]1C=CCC[C@@H]1C(F)F: 1
NC(=O)[C@@H]1C=CCC[C@H]1C(F)F: 0